Computed bond dissociation enthalpies (gas phase, 298.15 K, from a machine-learned potential, ±0.4 kcal/mol)

OCPOC(F)(F)F

bond: radicals formed, bond dissociation enthalpy (kcal/mol)
C-P: [CH2]O + FC(F)(F)O[PH], 67.7
C-O: [O]PCO + F[C](F)F, 76.9
P-H: OC[P]OC(F)(F)F + hydrogen atom ([H]), 79.3
C-O: hydroxyl radical ([OH]) + [CH2]POC(F)(F)F, 88.9
C-H: O[CH]POC(F)(F)F + hydrogen atom ([H]), 89.8
O-P: OC[PH] + [O]C(F)(F)F, 95.9
O-H: [O]CPOC(F)(F)F + hydrogen atom ([H]), 101.4
C-F: OCPO[C](F)F + fluorine atom ([F]), 127.9

PCC1CC1

C-P: [PH2] + [CH2]C1CC1, 68.0
P-H: [PH]CC1CC1 + hydrogen atom ([H]), 81.8
C-C: [CH2]P + [CH]1CC1, 94.4
C-H: P[CH]C1CC1 + hydrogen atom ([H]), 94.5
C-H: PC[C]1CC1 + hydrogen atom ([H]), 104.6
C-H: PCC1[CH]C1 + hydrogen atom ([H]), 108.9

PCC1CCC1

C-P: [PH2] + [CH2]C1CCC1, 70.4
P-H: [PH]CC1CCC1 + hydrogen atom ([H]), 81.8
C-C: [CH2]P + [CH]1CCC1, 86.7
C-H: P[CH]C1CCC1 + hydrogen atom ([H]), 96.0
C-H: PC[C]1CCC1 + hydrogen atom ([H]), 96.7
C-H: PCC1C[CH]C1 + hydrogen atom ([H]), 100.1
C-H: PCC1[CH]CC1 + hydrogen atom ([H]), 100.4